Bond lengths and angles of CC(=O)c1cc(CN)on1, computed (isolated molecules, atoms numbered as in the SMILES, hydrogens last)

bond	length (Å)
C1-C2	1.500
C2=O3	1.212
C2-C4	1.488
C4:C5	1.420
C5:C6	1.354
C6-C7	1.492
C7-N8	1.458
C6:O9	1.353
O9:N10	1.382
N10:C4	1.312
C1-H11	1.088
C1-H12	1.090
C1-H13	1.085
C5-H14	1.074
C7-H15	1.088
C7-H16	1.089
N8-H17	1.011
N8-H18	1.012

angle	value (degrees)
C1-C2-O3	123.5
C1-C2-C4	117.5
O3-C2-C4	119.0
C2-C4-C5	127.5
C2-C4-N10	120.5
C5-C4-N10	112.0
C4-C5-C6	103.6
C5-C6-C7	134.3
C5-C6-O9	109.6
C7-C6-O9	116.1
C6-C7-N8	115.0
C6-O9-N10	109.3
O9-N10-C4	105.5